Conformers (calculated, gas phase, atoms numbered as in the SMILES, hydrogens last, ±0.4 kJ/mol)

C/C=C/C=C\c1ccc(C(F)(F)F)cc1

{"conformer": "1", "shape": "C2-C3-C4-C5 -177°; C4-C5-C6-C7 41°; C8-C9-C10-F11 138°", "delta_e_kj_per_mol": 0.0}
{"conformer": "2", "shape": "C2-C3-C4-C5 -42°; C4-C5-C6-C7 140°; C8-C9-C10-F11 -133°", "delta_e_kj_per_mol": 15.7}
{"conformer": "3", "shape": "C2-C3-C4-C5 -42°; C4-C5-C6-C7 -46°; C8-C9-C10-F11 148°", "delta_e_kj_per_mol": 15.9}

C/C=C\C=C/c1ccc(C(F)(F)F)cc1

{"conformer": "1", "shape": "C2-C3-C4-C5 -172°; C4-C5-C6-C7 40°; C8-C9-C10-F11 165°", "delta_e_kj_per_mol": 0.0}
{"conformer": "2", "shape": "C2-C3-C4-C5 -50°; C4-C5-C6-C7 146°; C8-C9-C10-F11 -123°", "delta_e_kj_per_mol": 8.9}
{"conformer": "3", "shape": "C2-C3-C4-C5 51°; C4-C5-C6-C7 -143°; C8-C9-C10-F11 103°", "delta_e_kj_per_mol": 8.9}
{"conformer": "4", "shape": "C2-C3-C4-C5 -51°; C4-C5-C6-C7 144°; C8-C9-C10-F11 -39°", "delta_e_kj_per_mol": 9.1}